# Computed bond strengths (isolated molecules, 298.15 K, ±0.5 kcal/mol)

## C#CCC(=O)CCN

bond: radicals formed | bond dissociation enthalpy (kcal/mol)
- C-C: C#C[CH2] + NCC[C]=O | 72.2
- C-C: C#CCC([CH2])=O + [CH2]N | 77.8
- C-H: C#C[CH]C(=O)CCN + [H] | 84.1
- C-N: C#CCC(=O)C[CH2] + [NH2] | 86.9
- C-C: C#CC[C]=O + [CH2]CN | 87.0
- C-H: C#CCC(=O)C[CH]N + [H] | 92.4
- C-H: C#CCC(=O)[CH]CN + [H] | 94.1
- N-H: C#CCC(=O)CC[NH] + [H] | 101.0
- C-C: [C]#C + [CH2]C(=O)CCN | 118.2
- C-H: [C]#CCC(=O)CCN + [H] | 133.6

## C#CCC(=O)CSC

- C-S: C#CCC([CH2])=O + C[S] | 67.3
- C-C: C#C[CH2] + CSC[C]=O | 72.4
- C-S: C#CCC(=O)C[S] + [CH3] | 75.0
- C-C: C#CC[C]=O + [CH2]SC | 77.9
- C-H: C#CCC(=O)[CH]SC + [H] | 83.6
- C-H: C#C[CH]C(=O)CSC + [H] | 85.3
- C-H: C#CCC(=O)CS[CH2] + [H] | 94.3
- C-C: [C]#C + [CH2]C(=O)CSC | 117.8
- C-H: [C]#CCC(=O)CSC + [H] | 133.6

## C#CCC(=O)OC(C)=O

- C-C: C#C[CH2] + CC(=O)O[C]=O | 76.8
- C-H: C#C[CH]C(=O)OC(C)=O + [H] | 85.9
- C-O: C#CC[C]=O + CC([O])=O | 90.0
- C-O: C#CCC([O])=O + C[C]=O | 90.8
- C-C: C#CCC(=O)O[C]=O + [CH3] | 92.3
- C-H: C#CCC(=O)OC([CH2])=O + [H] | 98.7
- C-C: [C]#C + [CH2]C(=O)OC(C)=O | 118.7
- C-H: [C]#CCC(=O)OC(C)=O + [H] | 133.8

## C#CCCC(=O)C(C)C

- C-C: C#C[CH2] + [CH2]C(=O)C(C)C | 73.2
- C-C: C#CCCC(=O)[CH]C + [CH3] | 79.9
- C-C: C#CCC[C]=O + C[CH]C | 82.2
- C-C: C#CC[CH2] + CC(C)[C]=O | 84.4
- C-H: C#CCCC(=O)[C](C)C + [H] | 87.9
- C-H: C#C[CH]CC(=O)C(C)C + [H] | 89.6
- C-H: C#CC[CH]C(=O)C(C)C + [H] | 92.9
- C-H: C#CCCC(=O)C([CH2])C + [H] | 101.3
- C-C: [C]#C + [CH2]CC(=O)C(C)C | 125.2
- C-H: [C]#CCCC(=O)C(C)C + [H] | 133.2

## C#CCCC(=O)CO

- C-C: C#C[CH2] + [CH2]C(=O)CO | 72.9
- C-H: C#CCCC(=O)[CH]O + [H] | 80.9
- C-C: C#CCC[C]=O + [CH2]O | 82.6
- C-C: C#CC[CH2] + O=[C]CO | 87.4
- C-H: C#C[CH]CC(=O)CO + [H] | 89.7
- C-O: C#CCCC([CH2])=O + [OH] | 89.9
- C-H: C#CC[CH]C(=O)CO + [H] | 93.0
- O-H: C#CCCC(=O)C[O] + [H] | 108.2
- C-C: [C]#C + [CH2]CC(=O)CO | 125.0
- C-H: [C]#CCCC(=O)CO + [H] | 133.4

## C#CCCC(=O)Cl

- C-C: C#C[CH2] + [CH2]C(=O)Cl | 74.3
- C-Cl: C#CCC[C]=O + [Cl] | 84.4
- C-C: C#CC[CH2] + O=[C]Cl | 87.6
- C-H: C#C[CH]CC(=O)Cl + [H] | 89.9
- C-H: C#CC[CH]C(=O)Cl + [H] | 94.4
- C-C: [C]#C + [CH2]CC(=O)Cl | 124.8
- C-H: [C]#CCCC(=O)Cl + [H] | 133.6

## C=C(C)CC(=O)OC

- C-C: [CH2]C(=C)C + CO[C]=O | 80.0
- C-H: C=C(C)[CH]C(=O)OC + [H] | 83.4
- C-O: C=C(C)CC([O])=O + [CH3] | 87.4
- C-H: [CH2]C(=C)CC(=O)OC + [H] | 89.1
- C-C: C=[C]C + [CH2]C(=O)OC | 94.3
- C-H: [CH2]OC(=O)CC(=C)C + [H] | 99.4
- C-O: C=C(C)C[C]=O + C[O] | 99.7
- C-C: C=[C]CC(=O)OC + [CH3] | 100.6
- C-H: [CH]=C(C)CC(=O)OC + [H] | 112.2

## C=C(C)CC=O

- C-C: [CH2]C(=C)C + [CH]=O | 70.0
- C-H: C=C(C)[CH]C=O + [H] | 81.7
- C-H: [CH2]C(=C)CC=O + [H] | 88.7
- C-H: C=C(C)C[C]=O + [H] | 88.9
- C-C: C=[C]C + [CH2]C=O | 91.2
- C-C: C=[C]CC=O + [CH3] | 100.3
- C-H: [CH]=C(C)CC=O + [H] | 112.2